Calculated vibrations (isolated molecules, harmonic):

C=CC/C=N/CC1CC1, C8H13N:

Vibrational wavenumbers, cm⁻¹: 30, 57, 82, 112, 128, 239, 304, 345, 388, 410, 451, 560, 674, 778, 814, 842, 879, 924, 932, 939, 959, 972, 1022, 1034, 1048, 1061, 1075, 1089, 1139, 1152, 1198, 1201, 1224, 1260, 1279, 1301, 1323, 1346, 1389, 1432, 1456, 1474, 1477, 1496, 1521, 1688, 1725, 2965, 2993, 3043, 3069, 3106, 3140, 3143, 3146, 3156, 3178, 3227, 3237, 3240
Zero-point energy: 508 kJ/mol
Entropy at 298.15 K (vibrations below 60 cm^-1 counted as 60): 415.7 J/(mol K)
Rotational constants (GHz): 3.539, 0.681, 0.604

COC(=O)CC(=O)/C=C/C(C)(C)C, C10H16O3:

Vibrational wavenumbers, cm⁻¹: 24, 32, 54, 86, 110, 124, 159, 164, 189, 233, 263, 283, 290, 302, 313, 345, 382, 407, 434, 453, 522, 535, 614, 652, 768, 780, 846, 882, 904, 947, 949, 961, 965, 980, 1024, 1052, 1055, 1066, 1162, 1186, 1218, 1222, 1243, 1262, 1298, 1304, 1317, 1338, 1360, 1399, 1404, 1430, 1466, 1479, 1486, 1492, 1494, 1497, 1507, 1510, 1511, 1526, 1686, 1736, 1791, 3026, 3028, 3034, 3066, 3086, 3106, 3107, 3109, 3111, 3113, 3114, 3142, 3149, 3150, 3183, 3191
Zero-point energy: 647 kJ/mol
Entropy at 298.15 K (vibrations below 60 cm^-1 counted as 60): 511.8 J/(mol K)
Rotational constants (GHz): 1.047, 0.492, 0.408

COC(=O)CC(=O)/C=C\C(C)(C)C, C10H16O3:

Vibrational wavenumbers, cm⁻¹: 12, 38, 56, 74, 118, 142, 161, 210, 215, 230, 238, 254, 277, 292, 300, 360, 367, 402, 411, 421, 531, 605, 631, 713, 717, 756, 826, 870, 901, 946, 956, 965, 968, 970, 1010, 1059, 1062, 1065, 1100, 1175, 1186, 1221, 1239, 1248, 1261, 1303, 1329, 1352, 1396, 1398, 1424, 1453, 1460, 1481, 1484, 1494, 1497, 1499, 1508, 1508, 1517, 1532, 1659, 1751, 1809, 3025, 3032, 3035, 3067, 3067, 3098, 3101, 3102, 3112, 3121, 3125, 3150, 3154, 3156, 3159, 3181
Zero-point energy: 647 kJ/mol
Entropy at 298.15 K (vibrations below 60 cm^-1 counted as 60): 511.2 J/(mol K)
Rotational constants (GHz): 1.883, 0.338, 0.324